## Enthalpies of isomers (computed, isolated molecules, 298.15 K, ±0.5 kcal/mol)

### C5H8N2O3

isomer: enthalpy above the lowest of these (kcal/mol)
CC(=O)CC/N=C/[N+](=O)[O-]: 105.5
COCN(CC#N)C(=O)O: 32.1
NC(=O)CC(=O)CC(N)=O: 0.1
O=C1NC(=O)[C@@H](CCO)N1: 0.0

### C7H8F2O4

COC(=O)COC(=O)/C=C/C(F)F: 21.4
O=C(O)C[C@@H](O)/C=C\C(=O)C(F)F: 20.1
CC(=O)OCC(=O)C(=O)CC(F)F: 15.9
COC(=O)[C@@H]1COC(=O)[C@H]1C(F)F: 3.7
CC(=O)O[C@@H]1COC(=O)[C@H]1C(F)F: 0.0